## Calculated geometry (isolated molecules, Å, at the energy minimum)

### C=C[C@@H](OC/C=C\OC)C(C)C, C10H18O2

30
C=C[C@@H](OC/C=C\OC)C(C)C C10H18O2
C 0.552 2.216 -1.075
C -0.623 1.856 -0.560
C -0.942 0.466 -0.101
O -1.126 0.468 1.315
C 0.102 0.512 2.034
C 0.800 -0.812 2.016
C 1.947 -1.058 1.382
O 2.604 -0.110 0.661
C 3.922 -0.481 0.292
C -2.223 -0.087 -0.718
C -2.147 -0.058 -2.240
C -2.485 -1.504 -0.225
H 0.749 3.234 -1.380
H 1.347 1.491 -1.195
H -1.409 2.591 -0.419
H -0.108 -0.200 -0.361
H 0.753 1.293 1.636
H -0.175 0.778 3.053
H 0.329 -1.643 2.522
H 2.408 -2.040 1.391
H 4.313 0.322 -0.322
H 3.918 -1.409 -0.284
H 4.553 -0.604 1.174
H -3.040 0.561 -0.387
H -2.008 0.951 -2.624
H -1.311 -0.667 -2.589
H -3.060 -0.467 -2.673
H -3.423 -1.885 -0.630
H -2.533 -1.542 0.860
H -1.684 -2.169 -0.555

Rotational constants (GHz): 1.218, 0.556, 0.497

### C=CC[C@@H](C=C)N/C=C\c1ccc(F)cc1, C14H16FN

32
C=CC[C@@H](C=C)N/C=C\c1ccc(F)cc1 C14H16FN
C -2.469 -0.207 -1.861
C -1.448 -0.930 -2.319
C -0.196 -0.346 -2.895
C 1.035 -0.652 -2.032
C 2.272 -0.139 -2.714
C 3.003 0.898 -2.311
N 0.838 -0.059 -0.720
C 1.659 -0.496 0.309
C 1.392 -0.468 1.629
C 0.164 0.010 2.268
C -0.255 -0.576 3.470
C -1.414 -0.167 4.114
C -2.160 0.851 3.548
F -3.287 1.252 4.164
C -1.777 1.475 2.377
C -0.613 1.052 1.744
H -3.344 -0.673 -1.433
H -2.455 0.875 -1.913
H -1.491 -2.012 -2.250
H -0.290 0.738 -2.986
H -0.017 -0.749 -3.894
H 1.123 -1.746 -1.953
H 2.546 -0.670 -3.619
H 2.754 1.443 -1.411
H 3.865 1.219 -2.877
H -0.140 -0.023 -0.464
H 2.615 -0.879 -0.023
H 2.151 -0.878 2.281
H 0.338 -1.371 3.901
H -1.741 -0.623 5.037
H -2.373 2.283 1.980
H -0.286 1.569 0.853

Rotational constants (GHz): 0.893, 0.266, 0.225